# Tautomers (computed, isolated molecules, 298.15 K, ±0.02 to 0.04 eV)

tautomer A: tautomer B; ΔH (A to B) (eV); ΔG (A to B) (eV); B at equilibrium (%)
O=C(O)Oc1nnn(CCOC(CSc2ncco2)C(=O)O)n1: O=C(O)Oc1nnn(CCOC(CSc2ncco2)=C(O)O)n1; 1.019; 0.972; <1
C#CCC(C(N)=O)c1ccccc1: C#CCC(C(=N)O)c1ccccc1; 0.546; 0.561; <1
C#CCC(C(N)=O)c1ccccc1: C#CCC(=C(N)O)c1ccccc1; 0.867; 0.882; <1
CC(=O)C(N)C(=O)NCCN: C=C(O)C(N)=C(O)NCCN; 1.350; 1.410; <1
CC(=O)C(N)C(=O)NCCN: C=C(O)C(N)C(O)=NCCN; 1.038; 1.114; <1
CC(=O)C(N)C(=O)NCCN: CC(=O)C(=N)C(O)NCCN; 1.104; 1.136; <1
CC(=O)C(N)C(=O)NCCN: CC(=O)C(N)C(O)=NCCN; 0.566; 0.586; <1
O=C(O)c1cnoc1C(=O)Nc1ccno1: O=C(O)c1cnoc1C(O)=Nc1ccno1; 0.424; 0.432; <1
O=C(O)c1cnoc1C(=O)Nc1ccno1: O=C(O)c1cnoc1C(=O)N=c1cc[nH]o1; 0.836; 0.844; <1
O=C(O)c1cnoc1C(=O)Nc1ccno1: O=C(O)c1cnoc1C(=O)N=C1CC=NO1; 0.702; 0.709; <1
COC(=O)C(N)Cc1ccc(Cl)cc1: COC(O)C(N)=Cc1ccc(Cl)cc1; 0.852; 0.858; <1
COC(=O)C(N)Cc1ccc(Cl)cc1: COC(O)C(=N)Cc1ccc(Cl)cc1; 0.801; 0.808; <1
COC(=O)C(N)Cc1ccc(Cl)cc1: COC(O)=C(N)Cc1ccc(Cl)cc1; 1.103; 1.086; <1
CC(=O)OCN(C)[N+](=O)[O-]: C=C(O)OCN(C)[N+](=O)[O-]; 1.169; 1.180; <1
C=CC(NC(C)=O)OC=CC(F)F: C=CC(NC(=C)O)OC=CC(F)F; 1.103; 1.137; <1
C=CC(NC(C)=O)OC=CC(F)F: C=CC(N=C(C)O)OC=CC(F)F; 0.541; 0.598; <1
CC(=O)CC=C(C)c1ccc(F)cc1: C=C(O)C=CC(C)c1ccc(F)cc1; 0.496; 0.539; <1
CC(=O)CC=C(C)c1ccc(F)cc1: C=C(O)CC=C(C)c1ccc(F)cc1; 0.491; 0.526; <1
CC(=O)CC=C(C)c1ccc(F)cc1: CC(=O)C=CC(C)c1ccc(F)cc1; 0.045; 0.069; 6
CC(=O)CC=C(C)c1ccc(F)cc1: CC(O)=CC=C(C)c1ccc(F)cc1; 0.248; 0.255; <1